Computed electron affinities of radicals (gas phase, 298.15 K, ±2 kJ/mol)

radical: anion; electron affinity (kJ/mol)
NC(=O)[CH]NC(=O)OCC1CC1: NC(=O)[CH-]NC(=O)OCC1CC1; 141
NC(=O)[CH]NC(=O)OCC=O: NC(=O)[CH-]NC(=O)OCC=O; 168
NC(=O)[CH]NC(=O)OCC(N)=O: NC(=O)[CH-]NC(=O)OCC(N)=O; 207
NC(=O)[CH]OC(=O)NCC(N)=O: NC(=O)[CH-]OC(=O)NCC(N)=O; 226
NC(=O)CNC(=O)O[CH]C=O: NC(=O)CNC(=O)O[CH-]C=O; 254
NC(=O)C[N]C(=O)OCC1CC1: NC(=O)C[N-]C(=O)OCC1CC1; 309
[NH]C(=O)CNC(=O)OCC1CC1: [NH-]C(=O)CNC(=O)OCC1CC1; 324
NC(=O)C[N]C(=O)OCC=O: NC(=O)C[N-]C(=O)OCC=O; 342
[NH]C(=O)CNC(=O)OCC=O: [NH-]C(=O)CNC(=O)OCC=O; 349
NC(=O)C[N]C(=O)OCC(N)=O: NC(=O)C[N-]C(=O)OCC(N)=O; 351
[NH]C(=O)CNC(=O)OCC(N)=O: [NH-]C(=O)CNC(=O)OCC(N)=O; 370
[NH]C(=O)COC(=O)NCC(N)=O: [NH-]C(=O)COC(=O)NCC(N)=O; 374